# Calculated conformers (isolated molecules, atoms numbered as in the SMILES, hydrogens last, machine-learned potential, ±0.1 kcal/mol)

## C[C@@]1(OC(=O)C2CCCCC2)CCC[C@@H]2SC[C@@H](N)[C@H]2C1

| conformer | shape | ΔE (kcal/mol) |
| --- | --- | --- |
| 1 | C1-C2-O3-C4 -64°; C2-O3-C4-O5 -5°; O3-C4-C6-C7 173°; C17-C18-N19-H46 175°; C4 on C6 axial | 0.00 |
| 2 | C1-C2-O3-C4 -58°; C2-O3-C4-O5 1°; O3-C4-C6-C7 128°; C17-C18-N19-H46 -57°; C4 on C6 equatorial | 0.99 |
| 3 | C1-C2-O3-C4 -62°; C2-O3-C4-O5 5°; O3-C4-C6-C7 -175°; C17-C18-N19-H46 -173°; C4 on C6 axial | 3.40 |
| 4 | C1-C2-O3-C4 64°; C2-O3-C4-O5 1°; O3-C4-C6-C7 170°; C17-C18-N19-H46 -171°; C4 on C6 axial | 4.01 |
| 5 | C1-C2-O3-C4 -63°; C2-O3-C4-O5 -2°; O3-C4-C6-C7 -53°; C17-C18-N19-H46 -63°; C4 on C6 axial | 4.48 |

## C[C@@]1(OC(=O)C2CCCCC2)CCC[C@@H]2SC[C@H](N)[C@H]2C1

| conformer | shape | ΔE (kcal/mol) |
| --- | --- | --- |
| 1 | C1-C2-O3-C4 -171°; C2-O3-C4-O5 -2°; O3-C4-C6-C7 153°; C17-C18-N19-H46 -80°; C4 on C6 equatorial | 0.00 |
| 2 | C1-C2-O3-C4 -174°; C2-O3-C4-O5 4°; O3-C4-C6-C7 73°; C17-C18-N19-H46 -81°; C4 on C6 equatorial | 0.05 |
| 3 | C1-C2-O3-C4 -66°; C2-O3-C4-O5 -3°; O3-C4-C6-C7 54°; C17-C18-N19-H46 56°; C4 on C6 equatorial | 2.91 |
| 4 | C1-C2-O3-C4 54°; C2-O3-C4-O5 3°; O3-C4-C6-C7 67°; C17-C18-N19-H46 65°; C4 on C6 equatorial | 3.24 |
| 5 | C1-C2-O3-C4 -58°; C2-O3-C4-O5 0°; O3-C4-C6-C7 -54°; C17-C18-N19-H46 63°; C4 on C6 axial | 3.35 |

## CN[C@@H](O)C[C@@H]1COCN[C@@H]2NCC[C@@H]12

| conformer | shape | ΔE (kcal/mol) |
| --- | --- | --- |
| 1 | C1-N2-C3-O4 74°; N2-C3-O4-H21 46°; N2-C3-C5-C6 -176°; C3-C5-C6-C7 -59° | 0.00 |
| 2 | C1-N2-C3-O4 164°; N2-C3-O4-H21 -42°; N2-C3-C5-C6 -180°; C3-C5-C6-C7 -58° | 0.22 |
| 3 | C1-N2-C3-O4 161°; N2-C3-O4-H21 -38°; N2-C3-C5-C6 180°; C3-C5-C6-C7 77° | 1.21 |
| 4 | C1-N2-C3-O4 -56°; N2-C3-O4-H21 -65°; N2-C3-C5-C6 175°; C3-C5-C6-C7 -57° | 1.24 |